Reaction enthalpies from bond strengths (computed, gas phase, 298.15 K, bond dissociation enthalpies in kJ/mol, ±1.9 kJ/mol)

CP(C)(=O)CCC#N + hydrogen chloride, Cl -> N#CCCl + trimethylphosphine oxide, CP(C)(C)=O: ΔH 50 kJ/mol
  broken: C-C in CP(C)(=O)CCC#N 347, Cl-H in hydrogen chloride, Cl 431
  formed: C-Cl in N#CCCl 297, C-H in trimethylphosphine oxide, CP(C)(C)=O 431

CP(C)(=O)CCN + ammonia, N -> hydrazine, NN + CCP(C)(C)=O: ΔH 114 kJ/mol
  broken: N-C in CP(C)(=O)CCN 360, N-H in ammonia, N 449
  formed: N-N in hydrazine, NN 274, C-H in CCP(C)(C)=O 421

CP(C)(=O)CCO + hydrogen chloride, Cl -> CP(C)(=O)C(Cl)CO + hydrogen, [H][H]: ΔH 67 kJ/mol
  broken: C-H in CP(C)(=O)CCO 415, Cl-H in hydrogen chloride, Cl 431
  formed: C-Cl in CP(C)(=O)C(Cl)CO 344, H-H in hydrogen, [H][H] 435